## Computed conformers (isolated molecules, atoms numbered as in the SMILES, hydrogens last, ±0.1 kcal/mol)

### CC/C=N\OC(=O)CCCO

conformer: shape | energy above the lowest (kcal/mol)
- 1: C1-C2-C3-N4 -83°; C3-N4-O5-C6 -178°; N4-O5-C6-O7 -177°; O5-C6-C8-C9 -86°; C6-C8-C9-C10 -48°; hydrogen bond O11-H···O7 2.21 Å | 0.00
- 2: C1-C2-C3-N4 -85°; C3-N4-O5-C6 -169°; N4-O5-C6-O7 3°; O5-C6-C8-C9 -94°; C6-C8-C9-C10 -49°; hydrogen bond O11-H···O7 2.17 Å | 0.47
- 3: C1-C2-C3-N4 -83°; C3-N4-O5-C6 -178°; N4-O5-C6-O7 -178°; O5-C6-C8-C9 175°; C6-C8-C9-C10 66°; hydrogen bond O11-H···O7 1.90 Å | 0.51
- 4: C1-C2-C3-N4 -82°; C3-N4-O5-C6 -177°; N4-O5-C6-O7 -180°; O5-C6-C8-C9 -178°; C6-C8-C9-C10 -67°; hydrogen bond O11-H···O7 1.90 Å | 0.52
- 5: C1-C2-C3-N4 82°; C3-N4-O5-C6 179°; N4-O5-C6-O7 1°; O5-C6-C8-C9 -168°; C6-C8-C9-C10 69° | 0.94

### CN(C)c1ccc2nc(S)[nH]c2c1

- 1: C1-N2-C4-C5 -31°; N8-C9-S10-H22 0° | 0.00
- 2: C1-N2-C4-C5 -129°; N8-C9-S10-H22 0° | 0.53
- 3: C1-N2-C4-C5 -29°; N8-C9-S10-H22 180° | 1.49

### OB(O)[C@H]1C[C@H]1c1ccncc1

- 1: H13-O1-B2-O3 173°; O1-B2-O3-H14 -1°; O1-B2-C4-C5 -46°; C5-C6-C7-C8 156° | 0.00
- 2: H13-O1-B2-O3 -178°; O1-B2-O3-H14 3°; O1-B2-C4-C5 178°; C5-C6-C7-C8 -176° | 0.68
- 3: H13-O1-B2-O3 3°; O1-B2-O3-H14 -179°; O1-B2-C4-C5 -15°; C5-C6-C7-C8 -30° | 0.84
- 4: H13-O1-B2-O3 1°; O1-B2-O3-H14 5°; O1-B2-C4-C5 168°; C5-C6-C7-C8 -29° | 3.01
- 5: H13-O1-B2-O3 5°; O1-B2-O3-H14 1°; O1-B2-C4-C5 -14°; C5-C6-C7-C8 145° | 3.04

### OB(O)[C@H]1C[C@@H]1c1ccncc1

- 1: H13-O1-B2-O3 0°; O1-B2-O3-H14 -179°; O1-B2-C4-C5 -31°; C5-C6-C7-C8 147° | 0.00
- 2: H13-O1-B2-O3 0°; O1-B2-O3-H14 180°; O1-B2-C4-C5 -33°; C5-C6-C7-C8 -135° | 1.64
- 3: H13-O1-B2-O3 0°; O1-B2-O3-H14 179°; O1-B2-C4-C5 -36°; C5-C6-C7-C8 -118° | 1.75
- 4: H13-O1-B2-O3 1°; O1-B2-O3-H14 0°; O1-B2-C4-C5 147°; C5-C6-C7-C8 -113° | 4.28

### C=CC/C=C/c1cccc(CC=C)c1

- 1: C1-C2-C3-C4 -117°; C2-C3-C4-C5 -118°; C4-C5-C6-C7 165°; C9-C10-C11-C12 -93°; C10-C11-C12-C13 -1° | 0.00
- 2: C1-C2-C3-C4 -117°; C2-C3-C4-C5 -118°; C4-C5-C6-C7 -175°; C9-C10-C11-C12 -83°; C10-C11-C12-C13 -1° | 0.02
- 3: C1-C2-C3-C4 -117°; C2-C3-C4-C5 -117°; C4-C5-C6-C7 176°; C9-C10-C11-C12 -63°; C10-C11-C12-C13 121° | 0.09
- 4: C1-C2-C3-C4 118°; C2-C3-C4-C5 119°; C4-C5-C6-C7 -5°; C9-C10-C11-C12 -54°; C10-C11-C12-C13 120° | 0.16
- 5: C1-C2-C3-C4 10°; C2-C3-C4-C5 -116°; C4-C5-C6-C7 -169°; C9-C10-C11-C12 63°; C10-C11-C12-C13 -120° | 0.21

### C=CC/C=C\c1cccc(CC=C)c1

- 1: C1-C2-C3-C4 10°; C2-C3-C4-C5 -105°; C4-C5-C6-C7 -142°; C9-C10-C11-C12 -86°; C10-C11-C12-C13 -1° | 0.00
- 2: C1-C2-C3-C4 10°; C2-C3-C4-C5 -105°; C4-C5-C6-C7 -143°; C9-C10-C11-C12 80°; C10-C11-C12-C13 -120° | 0.15
- 3: C1-C2-C3-C4 10°; C2-C3-C4-C5 -104°; C4-C5-C6-C7 -142°; C9-C10-C11-C12 -93°; C10-C11-C12-C13 -117° | 0.20
- 4: C1-C2-C3-C4 -9°; C2-C3-C4-C5 104°; C4-C5-C6-C7 -38°; C9-C10-C11-C12 72°; C10-C11-C12-C13 -120° | 0.29
- 5: C1-C2-C3-C4 -118°; C2-C3-C4-C5 -110°; C4-C5-C6-C7 -140°; C9-C10-C11-C12 123°; C10-C11-C12-C13 116° | 0.48